Calculated positions (Å), relaxed molecules. Atoms in the order of the SMILES, hydrogens last

## C[S@](=O)C(=O)C(=O)Oc1ccccc1

atom,x (Å),y (Å),z (Å)
C1,-0.927,3.103,-2.723
S2,-1.330,2.913,-0.975
O3,-0.059,2.736,-0.236
C4,-1.984,1.195,-1.252
O5,-3.057,0.970,-1.724
C6,-0.938,0.156,-0.863
O7,-0.105,-0.208,-1.641
O8,-1.090,-0.212,0.411
C9,-0.049,-0.980,0.963
C10,-0.285,-2.315,1.231
C11,0.727,-3.055,1.836
C12,1.939,-2.453,2.153
C13,2.147,-1.107,1.871
C14,1.146,-0.353,1.269
H15,-0.214,2.328,-3.000
H16,-1.848,3.031,-3.298
H17,-0.485,4.091,-2.829
H18,-1.236,-2.756,0.974
H19,0.565,-4.101,2.055
H20,2.722,-3.033,2.621
H21,3.089,-0.641,2.119
H22,1.273,0.696,1.038

## Nc1ccc(/C=C\C(=O)CCO)cc1

C6=C7 Z: C5 and C8 on the same side

atom,x (Å),y (Å),z (Å)
N1,-0.481,-4.692,-1.765
C2,-0.205,-3.571,-0.996
C3,-0.581,-2.296,-1.432
C4,-0.356,-1.176,-0.651
C5,0.257,-1.289,0.607
C6,0.561,-0.202,1.525
C7,0.476,1.151,1.494
C8,0.020,2.089,0.459
O9,-0.537,1.776,-0.584
C10,0.283,3.548,0.774
C11,-0.150,4.473,-0.347
O12,-1.546,4.429,-0.562
C13,0.621,-2.576,1.035
C14,0.402,-3.697,0.257
H15,-0.601,-4.520,-2.747
H16,0.098,-5.493,-1.581
H17,-1.059,-2.186,-2.396
H18,-0.655,-0.205,-1.005
H19,0.976,-0.573,2.457
H20,0.836,1.650,2.386
H21,1.349,3.668,0.985
H22,-0.248,3.799,1.697
H23,0.391,4.218,-1.262
H24,0.091,5.502,-0.089
H25,-1.729,3.540,-0.881
H26,1.093,-2.695,2.002
H27,0.693,-4.676,0.616

## C[C@H](Nc1cccs1)C(=O)O

C2 [C@H]: H15, N3, C9 anticlockwise seen from C1

atom,x (Å),y (Å),z (Å)
C1,1.972,0.395,1.908
C2,0.707,0.012,1.155
N3,0.723,0.612,-0.173
C4,-0.087,-0.004,-1.141
C5,-1.141,-0.852,-0.951
C6,-1.766,-1.211,-2.183
C7,-1.179,-0.638,-3.267
S8,0.142,0.368,-2.811
C9,-0.499,0.504,1.954
O10,-0.910,-0.079,2.917
O11,-1.025,1.660,1.530
H12,2.071,1.480,1.966
H13,1.932,-0.004,2.918
H14,2.850,-0.012,1.407
H15,0.623,-1.076,1.101
H16,1.663,0.774,-0.504
H17,-1.471,-1.203,0.015
H18,-2.614,-1.874,-2.251
H19,-1.435,-0.743,-4.307
H20,-0.552,1.892,0.714

## C[S@](=O)CP

atom,x (Å),y (Å),z (Å)
C1,-1.260,1.407,-0.296
S2,0.429,0.812,-0.147
O3,0.930,0.635,-1.529
C4,0.007,-0.833,0.471
P5,1.473,-1.954,0.593
H6,-1.728,1.426,0.687
H7,-1.209,2.413,-0.705
H8,-1.798,0.752,-0.979
H9,-0.449,-0.720,1.455
H10,-0.720,-1.271,-0.216
H11,2.294,-1.061,1.318
H12,2.030,-1.606,-0.656

## C=C/C=C(/NC(C)=O)C(=O)O

C3=C4 E: C2 and N5 on opposite sides

atom,x (Å),y (Å),z (Å)
C1,-2.463,2.450,-0.879
C2,-1.332,1.803,-1.196
C3,-0.783,0.808,-0.297
C4,0.340,0.065,-0.435
N5,0.779,-0.873,0.510
C6,0.185,-1.252,1.683
C7,0.921,-2.353,2.408
O8,-0.853,-0.778,2.104
C9,1.306,0.091,-1.563
O10,2.292,-0.612,-1.585
O11,1.022,0.940,-2.559
H12,-2.884,3.195,-1.537
H13,-2.985,2.245,0.047
H14,-0.830,2.026,-2.122
H15,-1.343,0.633,0.610
H16,1.639,-1.328,0.245
H17,0.706,-2.270,3.468
H18,0.550,-3.316,2.056
H19,1.995,-2.314,2.242
H20,1.739,0.838,-3.198

## N#CC[C@H]1C(=O)OC[C@@H]1[SiH3]

atom,x (Å),y (Å),z (Å)
N1,-0.319,-0.146,-3.338
C2,-0.890,0.078,-2.358
C3,-1.557,0.374,-1.090
C4,-0.792,-0.197,0.101
C5,-0.872,-1.718,0.145
O6,-1.795,-2.399,-0.191
O7,0.279,-2.216,0.641
C8,1.180,-1.143,0.976
C9,0.714,0.066,0.165
Si10,1.198,1.730,0.883
H11,-1.655,1.455,-1.000
H12,-2.555,-0.062,-1.112
H13,-1.286,0.157,1.013
H14,2.185,-1.470,0.724
H15,1.113,-0.976,2.053
H16,1.119,-0.025,-0.846
H17,2.665,1.856,0.954
H18,0.646,2.807,0.039
H19,0.623,1.829,2.240

## C=C[C@H](CCO)N/C=C/OC(F)(F)F

C3 [C@H]: H18, C4, N7 anticlockwise seen from C2
C8=C9 E: N7 and O10 on opposite sides

atom,x (Å),y (Å),z (Å)
C1,2.041,0.273,-1.725
C2,0.740,0.486,-1.542
C3,-0.176,-0.467,-0.824
C4,-1.047,-1.200,-1.844
C5,-1.950,-2.269,-1.262
O6,-3.047,-1.634,-0.603
N7,-1.019,0.243,0.121
C8,-0.497,0.677,1.318
C9,0.793,0.718,1.664
O10,1.104,1.168,2.959
C11,1.824,2.298,3.002
F12,2.986,2.192,2.346
F13,1.181,3.343,2.479
F14,2.090,2.568,4.269
H15,2.654,0.966,-2.283
H16,2.527,-0.604,-1.315
H17,0.264,1.375,-1.942
H18,0.443,-1.210,-0.298
H19,-1.661,-0.477,-2.387
H20,-0.381,-1.670,-2.568
H21,-2.323,-2.909,-2.065
H22,-1.392,-2.892,-0.556
H23,-3.610,-2.309,-0.222
H24,-1.955,-0.125,0.185
H25,-1.227,1.032,2.034
H26,1.636,0.426,1.061

## CC(=O)/N=C\C=C\N

N4=C5 Z: C2 and C6 on the same side
C6=C7 E: C5 and N8 on opposite sides

atom,x (Å),y (Å),z (Å)
C1,0.948,2.153,1.892
C2,0.870,0.674,1.630
O3,1.849,-0.030,1.506
N4,-0.440,0.176,1.641
C5,-0.904,-0.443,0.620
C6,-0.261,-0.666,-0.651
C7,-0.935,-1.306,-1.628
N8,-0.473,-1.548,-2.892
H9,1.980,2.482,1.842
H10,0.535,2.363,2.877
H11,0.339,2.691,1.165
H12,-1.914,-0.840,0.717
H13,0.761,-0.342,-0.796
H14,-1.950,-1.639,-1.449
H15,0.513,-1.450,-3.054
H16,-0.917,-2.276,-3.420